Proton affinities (computed, gas phase, 298.15 K, ±0.5 kcal/mol)

**CC(C)C1CCCC1P(=O)(O)O**

| ion formed | atom | proton affinity (kcal/mol) |
| --- | --- | --- |
| CC(C)C1CCCC1P(O)(O)=[OH+] | O | 213.0 |
| CC(C)C1CCCC1P(=O)(O)[OH2+] | O | 178.9 |

**ON=Cc1nccs1**

| ion formed | atom | proton affinity (kcal/mol) |
| --- | --- | --- |
| ON=Cc1[nH+]ccs1 | N | 217.7 |
| O[NH+]=Cc1nccs1 | N | 212.0 |

**N#CCC(O)(C#N)CF**

| ion formed | atom | proton affinity (kcal/mol) |
| --- | --- | --- |
| N#CC(O)(CF)CC#[NH+] | N | 183.5 |
| N#CCC(O)(C#[NH+])CF | N | 180.2 |
| N#CCC([OH2+])(C#N)CF | O | 163.4 |

**CC(=O)COC(=O)COO**

| ion formed | atom | proton affinity (kcal/mol) |
| --- | --- | --- |
| CC(=[OH+])COC(=O)COO | O | 201.2 |
| CC(=O)COC(=[OH+])COO | O | 200.6 |
| CC(=O)C[OH+]C(=O)COO | O | 186.7 |

**CSCNS(=O)(=O)c1cccc(N)c1**

| ion formed | atom | proton affinity (kcal/mol) |
| --- | --- | --- |
| CSCNS(=O)(=O)c1cccc([NH3+])c1 | N | 206.1 |
| CSCNS(=O)(=[OH+])c1cccc(N)c1 | O | 204.3 |
| C[SH+]CNS(=O)(=O)c1cccc(N)c1 | S | 200.2 |

**CC(C)(C)CC(N)OC(F)(F)F**

| ion formed | atom | proton affinity (kcal/mol) |
| --- | --- | --- |
| CC(C)(C)CC([NH3+])OC(F)(F)F | N | 209.4 |

**CCc1c(C(C)=O)c(N)cc(Cl)c1C(=O)Nc1cnccc1F**

| ion formed | atom | proton affinity (kcal/mol) |
| --- | --- | --- |
| CCc1c(C(C)=O)c(N)cc(Cl)c1C(=O)Nc1c[nH+]ccc1F | N | 227.5 |
| CCc1c(C(C)=O)c(N)cc(Cl)c1C(=[OH+])Nc1cnccc1F | O | 214.0 |
| CCc1c(C(C)=O)c([NH3+])cc(Cl)c1C(=O)Nc1cnccc1F | N | 212.2 |

**O=CCSSCOC(F)(F)F**

| ion formed | atom | proton affinity (kcal/mol) |
| --- | --- | --- |
| [OH+]=CCSSCOC(F)(F)F | O | 195.1 |
| O=CC[SH+]SCOC(F)(F)F | S | 184.5 |
| O=CCS[SH+]COC(F)(F)F | S | 178.1 |

**NCc1ccc(Cl)s1**

| ion formed | atom | proton affinity (kcal/mol) |
| --- | --- | --- |
| [NH3+]Cc1ccc(Cl)s1 | N | 216.0 |

**CC(=O)Nc1cccc(OCCO)c1**

| ion formed | atom | proton affinity (kcal/mol) |
| --- | --- | --- |
| CC(=[OH+])Nc1cccc(OCCO)c1 | O | 212.6 |
| CC(=O)Nc1cccc([OH+]CCO)c1 | O | 201.0 |